Electron affinities of radicals (computed, isolated molecules, 298.15 K, ±3 kJ/mol)

radical: anion, electron affinity (kJ/mol)
O=CNC(=O)[C]1CSCCCc2nccnc21: O=CNC(=O)[C-]1CSCCCc2nccnc21, 248
O=C[N]C(=O)C1CSCCCc2nccnc21: O=C[N-]C(=O)C1CSCCCc2nccnc21, 377